Calculated bonds broken and formed (gas phase, 298.15 K, bond dissociation enthalpies in kcal/mol, ±0.7 kcal/mol)

c1cc2c(OCC3CCCCC3)cncc2cn1 + ClCl (chlorine) → ClC1CCCCC1COc1cncc2cnccc12 + Cl (hydrogen chloride); broken C-H in c1cc2c(OCC3CCCCC3)cncc2cn1 99.4, Cl-Cl in ClCl (chlorine) 57.8; formed C-Cl in ClC1CCCCC1COc1cncc2cnccc12 85.5, H-Cl in Cl (hydrogen chloride) 103.0; ΔH 157.2 - 188.5 = -31.3 kcal/mol